Conformers, computed (isolated molecules, atoms numbered as in the SMILES, hydrogens last, ±0.4 kJ/mol):

OCC[C@]12CCC[C@H]1CCC2

| conformer | shape | relative energy (kJ/mol) |
| --- | --- | --- |
| 1 | H12-O1-C2-C3 -60°; O1-C2-C3-C4 180°; C2-C3-C4-C5 -57° | 0.0 |
| 2 | H12-O1-C2-C3 179°; O1-C2-C3-C4 -178°; C2-C3-C4-C5 -178° | 1.9 |
| 3 | H12-O1-C2-C3 -58°; O1-C2-C3-C4 -174°; C2-C3-C4-C5 173° | 3.1 |
| 4 | H12-O1-C2-C3 -60°; O1-C2-C3-C4 -81°; C2-C3-C4-C5 59° | 5.0 |
| 5 | H12-O1-C2-C3 -64°; O1-C2-C3-C4 -60°; C2-C3-C4-C5 -177° | 7.4 |

CC(=O)OB(O)[C@@H]1CCCC[C@@]1(Cl)/C=N/c1ccccc1

| conformer | shape | relative energy (kJ/mol) |
| --- | --- | --- |
| 1 | C1-C2-O4-B5 -179°; C2-O4-B5-O6 -1°; O4-B5-O6-H25 0°; O4-B5-C7-C8 162°; C11-C12-C14-N15 66°; B5 on C7 equatorial; Cl13 on C12 axial; C14 on C12 equatorial; hydrogen bond O6-H···O3 1.88 Å | 0.0 |
| 2 | C1-C2-O4-B5 -179°; C2-O4-B5-O6 -2°; O4-B5-O6-H25 1°; O4-B5-C7-C8 -17°; C11-C12-C14-N15 60°; B5 on C7 equatorial; Cl13 on C12 axial; C14 on C12 equatorial; hydrogen bond O6-H···O3 1.84 Å | 2.8 |
| 3 | C1-C2-O4-B5 176°; C2-O4-B5-O6 4°; O4-B5-O6-H25 -2°; O4-B5-C7-C8 -117°; C11-C12-C14-N15 -5°; B5 on C7 axial; Cl13 on C12 equatorial; C14 on C12 axial; hydrogen bond O6-H···O3 1.85 Å | 7.4 |
| 4 | C1-C2-O4-B5 40°; C2-O4-B5-O6 17°; O4-B5-O6-H25 -180°; O4-B5-C7-C8 174°; C11-C12-C14-N15 52°; B5 on C7 equatorial; Cl13 on C12 axial; C14 on C12 equatorial | 25.7 |

COc1nc[nH]c1NO

| conformer | shape | relative energy (kJ/mol) |
| --- | --- | --- |
| 1 | C1-O2-C3-N4 1°; N6-C7-N8-O9 90°; C7-N8-O9-H16 -130° | 0.0 |
| 2 | C1-O2-C3-N4 6°; N6-C7-N8-O9 92°; C7-N8-O9-H16 50° | 3.7 |
| 3 | C1-O2-C3-N4 0°; N6-C7-N8-O9 61°; C7-N8-O9-H16 113° | 6.2 |